Geometry (computed, gas phase, Å, at the energy minimum):

C=C[C@H]1C[N@@]1[S@](C)=O, C5H9NOS

Rotational constants (GHz): 2.571, 1.424, 1.211

17
C5H9NOS
C 0.8971 2.2625 -0.3019
C 0.9201 0.9788 0.0603
C 0.6738 -0.1031 -0.9137
C 1.2495 -1.4613 -0.7139
N -0.1952 -1.2734 -0.6287
S -0.8987 -1.5667 0.8884
C -2.1717 -0.3209 0.6947
O -0.0444 -1.1199 2.0055
H 1.1072 3.0477 0.4085
H 0.6720 2.5560 -1.3193
H 1.1252 0.6888 1.0814
H 0.5429 0.2323 -1.9356
H 1.5928 -2.0389 -1.5596
H 1.7696 -1.6155 0.2244
H -2.7852 -0.3639 1.5907
H -2.7614 -0.5547 -0.1879
H -1.6934 0.6521 0.6066

C=C[C@H]1C[N@@]1[S@@](C)=O, C5H9NOS

Rotational constants (GHz): 3.503, 1.197, 1.052

17
C5H9NOS
C 0.1999 -2.2915 2.0680
C 0.4945 -1.3564 1.1645
C -0.0996 -0.0058 1.2185
C 0.6077 1.1571 0.6179
N -0.6286 0.6600 0.0089
S -0.4780 -0.1467 -1.4865
C -0.8755 1.3207 -2.4305
O 0.9354 -0.4342 -1.8026
H -0.5010 -2.0977 2.8694
H 0.6564 -3.2693 2.0298
H 1.1896 -1.5595 0.3598
H -0.7312 0.1774 2.0787
H 0.5314 2.1351 1.0701
H 1.5220 0.9325 0.0811
H -1.8810 1.6475 -2.1814
H -0.1396 2.0841 -2.1860
H -0.8023 1.0467 -3.4798

Clc1ccc(C=C=CCBr)cc1, C10H8BrCl

Rotational constants (GHz): 1.219, 0.195, 0.170

20
C10H8BrCl
Cl -4.6166 -1.6501 -0.4961
C -3.1334 -0.8172 -0.1802
C -3.1651 0.5185 0.1904
C -1.9676 1.1789 0.4375
C -0.7447 0.5189 0.3192
C 0.5010 1.2542 0.5828
C 1.6959 0.7116 0.5805
C 2.8710 0.1379 0.5447
C 3.6653 0.0294 -0.7105
Br 3.7755 -1.8441 -1.2752
C -0.7400 -0.8279 -0.0576
C -1.9266 -1.4980 -0.3066
H -4.1112 1.0306 0.2822
H -1.9856 2.2217 0.7254
H 0.4109 2.3144 0.7932
H 3.2933 -0.2963 1.4436
H 3.2049 0.5644 -1.5325
H 4.6962 0.3408 -0.5797
H 0.2022 -1.3504 -0.1618
H -1.9253 -2.5372 -0.5993

O=C(OCBr)[C@H](O)C(F)(F)F, C4H4BrF3O3

Rotational constants (GHz): 2.009, 0.326, 0.307

15
C4H4BrF3O3
O 0.8727 1.0992 0.9844
C 0.4453 0.3391 0.1605
O 0.8832 -0.9104 -0.0431
C 1.9410 -1.3279 0.7917
Br 3.6471 -0.7437 0.0950
C -0.6832 0.7214 -0.7857
O -0.9018 2.0918 -0.7275
C -1.9693 -0.0223 -0.4164
F -2.9796 0.4027 -1.1638
F -1.8412 -1.3368 -0.6064
F -2.2880 0.1776 0.8645
H 1.8443 -0.9104 1.7859
H 1.9397 -2.4081 0.7765
H -0.4231 0.4209 -1.8013
H -0.4872 2.4069 0.0858